Weakest bonds of unstable molecules, calculated (gas phase, 298.15 K, from a machine-learned potential, ±0.02 eV):

molecule	weakest bond	bond dissociation enthalpy (eV)
CC(=O)OOCC(F)(F)F	O-O	1.530
CC(=O)OOCC(N)=O	O-O	1.601
CC=CN[N+](=O)[O-]	N-N	1.426